Conformers, calculated (isolated molecules, atoms numbered as in the SMILES, hydrogens last, ±0.4 kJ/mol)

**C=CCCOC=C**

conformer: shape, ΔE (kJ/mol)
- 1: C1-C2-C3-C4 -121°; C2-C3-C4-O5 -64°; C3-C4-O5-C6 179°; C4-O5-C6-C7 0°, 0.00
- 2: C1-C2-C3-C4 -117°; C2-C3-C4-O5 -177°; C3-C4-O5-C6 -180°; C4-O5-C6-C7 0°, 0.18
- 3: C1-C2-C3-C4 -120°; C2-C3-C4-O5 66°; C3-C4-O5-C6 -179°; C4-O5-C6-C7 0°, 1.86
- 4: C1-C2-C3-C4 3°; C2-C3-C4-O5 -70°; C3-C4-O5-C6 179°; C4-O5-C6-C7 0°, 3.23
- 5: C1-C2-C3-C4 -121°; C2-C3-C4-O5 -64°; C3-C4-O5-C6 -81°; C4-O5-C6-C7 0°, 5.82

**C=CCCO/C=C/C#CC**

- 1: C1-C2-C3-C4 122°; C2-C3-C4-O5 65°; C3-C4-O5-C6 -179°; C4-O5-C6-C7 1°, 0.00
- 2: C1-C2-C3-C4 -120°; C2-C3-C4-O5 66°; C3-C4-O5-C6 -180°; C4-O5-C6-C7 0°, 1.69
- 3: C1-C2-C3-C4 -2°; C2-C3-C4-O5 70°; C3-C4-O5-C6 -180°; C4-O5-C6-C7 1°, 3.15
- 4: C1-C2-C3-C4 -118°; C2-C3-C4-O5 -176°; C3-C4-O5-C6 -81°; C4-O5-C6-C7 -1°, 4.66
- 5: C1-C2-C3-C4 -120°; C2-C3-C4-O5 -63°; C3-C4-O5-C6 -81°; C4-O5-C6-C7 0°, 5.67

**C=CCCO/C=C\C#CC**

- 1: C1-C2-C3-C4 -118°; C2-C3-C4-O5 -176°; C3-C4-O5-C6 -79°; C4-O5-C6-C7 -5°, 0.00
- 2: C1-C2-C3-C4 -117°; C2-C3-C4-O5 -177°; C3-C4-O5-C6 -179°; C4-O5-C6-C7 -1°, 2.61
- 3: C1-C2-C3-C4 -4°; C2-C3-C4-O5 179°; C3-C4-O5-C6 -80°; C4-O5-C6-C7 -2°, 2.69
- 4: C1-C2-C3-C4 120°; C2-C3-C4-O5 65°; C3-C4-O5-C6 179°; C4-O5-C6-C7 3°, 2.74
- 5: C1-C2-C3-C4 0°; C2-C3-C4-O5 -180°; C3-C4-O5-C6 180°; C4-O5-C6-C7 0°, 2.94

**C=CCCO/C=C/C(=O)OC**

- 1: C1-C2-C3-C4 -120°; C2-C3-C4-O5 -65°; C3-C4-O5-C6 180°; C4-O5-C6-C7 -1°; C6-C7-C8-O9 -2°, 0.00
- 2: C1-C2-C3-C4 116°; C2-C3-C4-O5 177°; C3-C4-O5-C6 180°; C4-O5-C6-C7 1°; C6-C7-C8-O9 0°, 0.03
- 3: C1-C2-C3-C4 -116°; C2-C3-C4-O5 -177°; C3-C4-O5-C6 -180°; C4-O5-C6-C7 -1°; C6-C7-C8-O9 179°, 2.59
- 4: C1-C2-C3-C4 -120°; C2-C3-C4-O5 66°; C3-C4-O5-C6 -179°; C4-O5-C6-C7 0°; C6-C7-C8-O9 -179°, 3.89
- 5: C1-C2-C3-C4 0°; C2-C3-C4-O5 180°; C3-C4-O5-C6 180°; C4-O5-C6-C7 0°; C6-C7-C8-O9 180°, 4.48